Calculated geometry and vibrations of C=C(NC)c1cccc(NN)c1, C9H13N3 (isolated molecules, Å, at the energy minimum):

25
C=C(NC)c1cccc(NN)c1 C9H13N3
C 0.33 0.08 -1.00
H 0.16 -2.91 -2.59
C -0.63 -1.60 0.45
C -0.23 -0.28 0.23
C -0.19 1.17 3.69
H 0.55 1.97 3.56
C -0.74 2.00 1.03
H -1.08 -1.88 1.39
H 0.67 1.09 -1.14
C -0.39 0.73 1.30
H 0.03 0.63 4.60
H -0.98 2.29 0.01
H 0.78 -1.14 -3.99
C 0.05 -2.18 -1.80
H 0.23 1.28 -3.39
N 1.08 0.80 -3.68
C 0.46 -0.86 -2.02
H -1.17 1.63 3.79
H -0.81 -3.56 -0.42
H 1.86 1.27 -3.24
C -0.49 -2.54 -0.58
N -0.21 0.24 2.58
H -0.84 2.75 1.80
N 1.07 -0.54 -3.24
H 0.49 -0.48 2.64

Harmonic vibrations (cm^-1): 52, 98, 117, 121, 193, 210, 249, 258, 327, 347, 358, 398, 451, 473, 515, 544, 602, 632, 666, 680, 712, 726, 757, 800, 807, 887, 898, 913, 949, 988, 989, 1011, 1101, 1107, 1138, 1159, 1177, 1188, 1196, 1294, 1302, 1326, 1350, 1362, 1435, 1458, 1472, 1493, 1506, 1514, 1536, 1545, 1630, 1657, 1676, 1694, 2996, 3082, 3138, 3171, 3178, 3191, 3203, 3208, 3268, 3446, 3561, 3598, 3598
Zero-point energy: 560 kJ/mol
Entropy at 298.15 K (vibrations below 60 cm^-1 counted as 60): 441.4 J/(mol K)
Rotational constants (GHz): 1.746, 0.542, 0.430